Reaction enthalpies from bond strengths (calculated, isolated molecules, 298.15 K, bond dissociation enthalpies in kcal/mol, machine-learned potential, ±0.5 kcal/mol)

CN(C)COC(=O)C(N)S + hydrogen sulfide, S → NC(S)C(=O)OCS + dimethylamine, CNC; broken C-N in CN(C)COC(=O)C(N)S 85.2, S-H in hydrogen sulfide, S 90.9; formed C-S in NC(S)C(=O)OCS 74.7, N-H in dimethylamine, CNC 93.8; ΔH 176.1 - 168.5 = 7.6 kcal/mol